Effects of one substituent (computed, isolated molecules, 298.15 K, ±0.5 kcal/mol)

Bond dissociation enthalpy:

{"substituent": "carboxymethyl", "molecule": "NC(=O)CC(N)CC(=O)O", "product": "NC(=O)[CH]C(N)CC(=O)O + [H]", "bond_dissociation_enthalpy_kcal_per_mol": 96.5}
{"substituent": "chloromethyl", "molecule": "NC(=O)CC(N)CCl", "product": "NC(=O)[CH]C(N)CCl + [H]", "bond_dissociation_enthalpy_kcal_per_mol": 96.6}
{"substituent": "H", "molecule": "NCCC(N)=O", "product": "NC[CH]C(N)=O + [H]", "bond_dissociation_enthalpy_kcal_per_mol": 96.0}
{"substituent": "2-oxopropyl", "molecule": "CC(=O)CC(N)CC(N)=O", "product": "CC(=O)CC(N)[CH]C(N)=O + [H]", "bond_dissociation_enthalpy_kcal_per_mol": 96.4}
{"substituent": "propargyl", "molecule": "C#CCC(N)CC(N)=O", "product": "C#CCC(N)[CH]C(N)=O + [H]", "bond_dissociation_enthalpy_kcal_per_mol": 96.5}
{"substituent": "cyano", "molecule": "N#CC(N)CC(N)=O", "product": "N#CC(N)[CH]C(N)=O + [H]", "bond_dissociation_enthalpy_kcal_per_mol": 97.9}
{"substituent": "allyl", "molecule": "C=CCC(N)CC(N)=O", "product": "C=CCC(N)[CH]C(N)=O + [H]", "bond_dissociation_enthalpy_kcal_per_mol": 97.8}

{"substituent": "fluoromethyl", "molecule": "O=CCC(=O)CF", "product": "O=[C]CC(=O)CF + [H]", "bond_dissociation_enthalpy_kcal_per_mol": 89.6}
{"substituent": "carboxy", "molecule": "O=CCC(=O)C(=O)O", "product": "O=[C]CC(=O)C(=O)O + [H]", "bond_dissociation_enthalpy_kcal_per_mol": 89.9}
{"substituent": "2-furyl", "molecule": "O=CCC(=O)c1ccco1", "product": "O=[C]CC(=O)c1ccco1 + [H]", "bond_dissociation_enthalpy_kcal_per_mol": 89.0}
{"substituent": "H", "molecule": "O=CCC=O", "product": "O=[C]CC=O + [H]", "bond_dissociation_enthalpy_kcal_per_mol": 89.1}
{"substituent": "trimethylsilyl", "molecule": "C[Si](C)(C)C(=O)CC=O", "product": "C[Si](C)(C)C(=O)C[C]=O + [H]", "bond_dissociation_enthalpy_kcal_per_mol": 88.8}
{"substituent": "4-methylphenyl", "molecule": "Cc1ccc(C(=O)CC=O)cc1", "product": "Cc1ccc(C(=O)C[C]=O)cc1 + [H]", "bond_dissociation_enthalpy_kcal_per_mol": 89.8}
{"substituent": "acetyl", "molecule": "CC(=O)C(=O)CC=O", "product": "CC(=O)C(=O)C[C]=O + [H]", "bond_dissociation_enthalpy_kcal_per_mol": 89.9}
{"substituent": "2-oxopropyl", "molecule": "CC(=O)CC(=O)CC=O", "product": "CC(=O)CC(=O)C[C]=O + [H]", "bond_dissociation_enthalpy_kcal_per_mol": 89.5}

Deprotonation enthalpy:

{"substituent": "methylsulfonyl", "molecule": "CSCC#CCS(C)(=O)=O", "product": "CSCC#C[CH-]S(C)(=O)=O", "deprotonation_enthalpy_kcal_per_mol": 347.7}
{"substituent": "formyl", "molecule": "CSCC#CCC=O", "product": "CSCC#C[CH-]C=O", "deprotonation_enthalpy_kcal_per_mol": 343.3}
{"substituent": "cyano", "molecule": "CSCC#CCC#N", "product": "CSCC#C[CH-]C#N", "deprotonation_enthalpy_kcal_per_mol": 346.4}
{"substituent": "carbamoyl", "molecule": "CSCC#CCC(N)=O", "product": "CSCC#C[CH-]C(N)=O", "deprotonation_enthalpy_kcal_per_mol": 352.9}
{"substituent": "carboxy", "molecule": "CSCC#CCC(=O)O", "product": "CSCC#C[CH-]C(=O)O", "deprotonation_enthalpy_kcal_per_mol": 347.6}
{"substituent": "methoxycarbonyl", "molecule": "COC(=O)CC#CCSC", "product": "COC(=O)[CH-]C#CCSC", "deprotonation_enthalpy_kcal_per_mol": 350.2}
{"substituent": "nitro", "molecule": "CSCC#CC[N+](=O)[O-]", "product": "CSCC#C[CH-][N+](=O)[O-]", "deprotonation_enthalpy_kcal_per_mol": 337.4}